**Enthalpies of homolysis (calculated, gas phase, 298.15 K, ±2 kJ/mol)**

C#Cc1cccc(S(C)(=O)=O)c1

bond: radicals formed | enthalpy of homolysis (kJ/mol)
C-C: [C]#C + CS(=O)(=O)c1c[c]ccc1 | 584
C-S: C#Cc1c[c]ccc1 + C[S](=O)=O | 345
C-S: C#Cc1cccc([S](=O)=O)c1 + methyl radical, [CH3] | 301
C-H: [C]#Cc1cccc(S(C)(=O)=O)c1 + hydrogen atom, [H] | 552
C-H: C#Cc1[c]ccc(S(C)(=O)=O)c1 + hydrogen atom, [H] | 478
C-H: C#Cc1c[c]cc(S(C)(=O)=O)c1 + hydrogen atom, [H] | 475
C-H: C#Cc1cc[c]c(S(C)(=O)=O)c1 + hydrogen atom, [H] | 480
C-H: C#Cc1cccc(S([CH2])(=O)=O)c1 + hydrogen atom, [H] | 437
C-H: C#Cc1[c]c(S(C)(=O)=O)ccc1 + hydrogen atom, [H] | 484

C=C(C)c1cccc(B(O)O)c1

C-C: C=[C]c1cccc(B(O)O)c1 + methyl radical, [CH3] | 392
C-C: C=[C]C + OB(O)c1c[c]ccc1 | 471
C-B: C=C(C)c1c[c]ccc1 + O[B]O | 491
B-O: C=C(C)c1cccc([B]O)c1 + hydroxyl radical, [OH] | 621
C-H: [CH]=C(C)c1cccc(B(O)O)c1 + hydrogen atom, [H] | 470
C-H: [CH2]C(=C)c1cccc(B(O)O)c1 + hydrogen atom, [H] | 369
C-H: C=C(C)c1[c]ccc(B(O)O)c1 + hydrogen atom, [H] | 466
C-H: C=C(C)c1c[c]cc(B(O)O)c1 + hydrogen atom, [H] | 470
C-H: C=C(C)c1cc[c]c(B(O)O)c1 + hydrogen atom, [H] | 463
O-H: C=C(C)c1cccc(B([O])O)c1 + hydrogen atom, [H] | 481
C-H: C=C(C)c1[c]c(B(O)O)ccc1 + hydrogen atom, [H] | 458

C=C(C)c1cccc(C)c1

C-C: C=[C]c1cccc(C)c1 + methyl radical, [CH3] | 390
C-C: C=[C]C + Cc1c[c]ccc1 | 470
C-C: C=C(C)c1c[c]ccc1 + methyl radical, [CH3] | 431
C-H: [CH]=C(C)c1cccc(C)c1 + hydrogen atom, [H] | 467
C-H: [CH2]C(=C)c1cccc(C)c1 + hydrogen atom, [H] | 369
C-H: C=C(C)c1[c]ccc(C)c1 + hydrogen atom, [H] | 469
C-H: C=C(C)c1c[c]cc(C)c1 + hydrogen atom, [H] | 470
C-H: C=C(C)c1cc[c]c(C)c1 + hydrogen atom, [H] | 472
C-H: [CH2]c1cccc(C(=C)C)c1 + hydrogen atom, [H] | 375
C-H: C=C(C)c1[c]c(C)ccc1 + hydrogen atom, [H] | 467

C=C(C)c1cccc(Cc2ccccc2)c1

C-C: C=[C]c1cccc(Cc2ccccc2)c1 + methyl radical, [CH3] | 391
C-C: C=[C]C + [c]1cccc(Cc2ccccc2)c1 | 472
C-C: C=C(C)c1c[c]ccc1 + benzyl radical, [CH2]c1ccccc1 | 380
C-C: [CH2]c1cccc(C(=C)C)c1 + phenyl radical, [c]1ccccc1 | 380
C-H: [CH]=C(C)c1cccc(Cc2ccccc2)c1 + hydrogen atom, [H] | 470
C-H: [CH2]C(=C)c1cccc(Cc2ccccc2)c1 + hydrogen atom, [H] | 370
C-H: C=C(C)c1[c]ccc(Cc2ccccc2)c1 + hydrogen atom, [H] | 468
C-H: C=C(C)c1c[c]cc(Cc2ccccc2)c1 + hydrogen atom, [H] | 470
C-H: C=C(C)c1cc[c]c(Cc2ccccc2)c1 + hydrogen atom, [H] | 472
C-H: C=C(C)c1cccc([CH]c2ccccc2)c1 + hydrogen atom, [H] | 347
C-H: C=C(C)c1cccc(Cc2[c]cccc2)c1 + hydrogen atom, [H] | 471
C-H: C=C(C)c1cccc(Cc2c[c]ccc2)c1 + hydrogen atom, [H] | 471
C-H: C=C(C)c1cccc(Cc2cc[c]cc2)c1 + hydrogen atom, [H] | 472
C-H: C=C(C)c1[c]c(Cc2ccccc2)ccc1 + hydrogen atom, [H] | 469

C=C(C)c1cccc(NC(C)=O)c1

C-C: C=[C]c1cccc(NC(C)=O)c1 + methyl radical, [CH3] | 394
C-C: C=[C]C + CC(=O)Nc1c[c]ccc1 | 472
C-N: C=C(C)c1c[c]ccc1 + CC([NH])=O | 459
C-N: C=C(C)c1cccc([NH])c1 + acetyl radical, C[C]=O | 347
C-C: C=C(C)c1cccc(N[C]=O)c1 + methyl radical, [CH3] | 367
C-H: [CH]=C(C)c1cccc(NC(C)=O)c1 + hydrogen atom, [H] | 469
C-H: [CH2]C(=C)c1cccc(NC(C)=O)c1 + hydrogen atom, [H] | 370
C-H: C=C(C)c1[c]ccc(NC(C)=O)c1 + hydrogen atom, [H] | 470
C-H: C=C(C)c1c[c]cc(NC(C)=O)c1 + hydrogen atom, [H] | 471
C-H: C=C(C)c1cc[c]c(NC(C)=O)c1 + hydrogen atom, [H] | 474
N-H: C=C(C)c1cccc([N]C(C)=O)c1 + hydrogen atom, [H] | 402
C-H: [CH2]C(=O)Nc1cccc(C(=C)C)c1 + hydrogen atom, [H] | 410
C-H: C=C(C)c1[c]c(NC(C)=O)ccc1 + hydrogen atom, [H] | 469

C=CCc1cccc(C(=O)O)c1

C-C: vinyl radical, [CH]=C + [CH2]c1cccc(C(=O)O)c1 | 371
C-C: allyl radical, [CH2]C=C + O=C(O)c1c[c]ccc1 | 371
C-C: C=CCc1c[c]ccc1 + O=[C]O | 447
C-O: C=CCc1cccc([C]=O)c1 + hydroxyl radical, [OH] | 458
C-H: [CH]=CCc1cccc(C(=O)O)c1 + hydrogen atom, [H] | 466
C-H: C=[C]Cc1cccc(C(=O)O)c1 + hydrogen atom, [H] | 452
C-H: C=C[CH]c1cccc(C(=O)O)c1 + hydrogen atom, [H] | 343
C-H: C=CCc1[c]ccc(C(=O)O)c1 + hydrogen atom, [H] | 472
C-H: C=CCc1c[c]cc(C(=O)O)c1 + hydrogen atom, [H] | 472
C-H: C=CCc1cc[c]c(C(=O)O)c1 + hydrogen atom, [H] | 477
O-H: C=CCc1cccc(C([O])=O)c1 + hydrogen atom, [H] | 457
C-H: C=CCc1[c]c(C(=O)O)ccc1 + hydrogen atom, [H] | 476

C=CCc1cccc(C(C)C)c1

C-C: vinyl radical, [CH]=C + [CH2]c1cccc(C(C)C)c1 | 370
C-C: allyl radical, [CH2]C=C + CC(C)c1c[c]ccc1 | 368
C-C: C=CCc1c[c]ccc1 + isopropyl radical, C[CH]C | 421
C-C: C=CCc1cccc([CH]C)c1 + methyl radical, [CH3] | 321
C-H: [CH]=CCc1cccc(C(C)C)c1 + hydrogen atom, [H] | 466
C-H: C=[C]Cc1cccc(C(C)C)c1 + hydrogen atom, [H] | 451
C-H: C=C[CH]c1cccc(C(C)C)c1 + hydrogen atom, [H] | 342
C-H: C=CCc1[c]ccc(C(C)C)c1 + hydrogen atom, [H] | 473
C-H: C=CCc1c[c]cc(C(C)C)c1 + hydrogen atom, [H] | 470
C-H: C=CCc1cc[c]c(C(C)C)c1 + hydrogen atom, [H] | 470
C-H: C=CCc1cccc([C](C)C)c1 + hydrogen atom, [H] | 364
C-H: [CH2]C(C)c1cccc(CC=C)c1 + hydrogen atom, [H] | 425
C-H: C=CCc1[c]c(C(C)C)ccc1 + hydrogen atom, [H] | 469

C=CCc1cccc(C(F)(F)F)c1

C-C: vinyl radical, [CH]=C + [CH2]c1cccc(C(F)(F)F)c1 | 370
C-C: allyl radical, [CH2]C=C + FC(F)(F)c1c[c]ccc1 | 372
C-C: C=CCc1c[c]ccc1 + F[C](F)F | 463
C-F: C=CCc1cccc([C](F)F)c1 + fluorine atom, [F] | 500
C-H: [CH]=CCc1cccc(C(F)(F)F)c1 + hydrogen atom, [H] | 466
C-H: C=[C]Cc1cccc(C(F)(F)F)c1 + hydrogen atom, [H] | 452
C-H: C=C[CH]c1cccc(C(F)(F)F)c1 + hydrogen atom, [H] | 343
C-H: C=CCc1[c]ccc(C(F)(F)F)c1 + hydrogen atom, [H] | 473
C-H: C=CCc1c[c]cc(C(F)(F)F)c1 + hydrogen atom, [H] | 474
C-H: C=CCc1cc[c]c(C(F)(F)F)c1 + hydrogen atom, [H] | 478
C-H: C=CCc1[c]c(C(F)(F)F)ccc1 + hydrogen atom, [H] | 478